Conformers, computed (gas phase, atoms numbered as in the SMILES, hydrogens last, ±0.4 kJ/mol)

C#C[C@]12O[C@@H](NO)C[C@H]1CCCCC[C@H]2Nc1cnc(B(O)O)[nH]1:

{"conformer": "1", "shape": "O4-C5-N6-O7 -60°; C5-N6-O7-H28 -125°; C14-C15-N16-C17 -67°; C15-N16-C17-C18 -12°; N19-C20-B21-O22 0°", "energy_above_the_lowest_kj_per_mol": 0.00}
{"conformer": "2", "shape": "O4-C5-N6-O7 -60°; C5-N6-O7-H28 -125°; C14-C15-N16-C17 -67°; C15-N16-C17-C18 107°; N19-C20-B21-O22 1°", "energy_above_the_lowest_kj_per_mol": 1.16}
{"conformer": "3", "shape": "O4-C5-N6-O7 -61°; C5-N6-O7-H28 -125°; C14-C15-N16-C17 -66°; C15-N16-C17-C18 -13°; N19-C20-B21-O22 179°", "energy_above_the_lowest_kj_per_mol": 9.54}
{"conformer": "4", "shape": "O4-C5-N6-O7 -62°; C5-N6-O7-H28 -125°; C14-C15-N16-C17 -145°; C15-N16-C17-C18 34°; N19-C20-B21-O22 180°", "energy_above_the_lowest_kj_per_mol": 12.78}
{"conformer": "5", "shape": "O4-C5-N6-O7 -61°; C5-N6-O7-H28 -125°; C14-C15-N16-C17 -154°; C15-N16-C17-C18 -142°; N19-C20-B21-O22 179°", "energy_above_the_lowest_kj_per_mol": 15.02}

C#C[C@]12OC[C@H](/C=C/c3ccno3)[C@]1(N)O[C@@]2(C#N)OC(F)(F)F:

{"conformer": "1", "shape": "C5-C6-C7-C8 -151°; C7-C8-C9-C10 -178°; C6-C14-N15-H33 -54°; O16-C17-O20-C21 177°; C17-O20-C21-F22 -35°; hydrogen bond N15-H···O20 2.08 Å", "energy_above_the_lowest_kj_per_mol": 0.00}
{"conformer": "2", "shape": "C5-C6-C7-C8 -152°; C7-C8-C9-C10 -178°; C6-C14-N15-H33 173°; O16-C17-O20-C21 -81°; C17-O20-C21-F22 -86°; hydrogen bond N15-H···O20 2.11 Å", "energy_above_the_lowest_kj_per_mol": 1.59}
{"conformer": "3", "shape": "C5-C6-C7-C8 59°; C7-C8-C9-C10 -179°; C6-C14-N15-H33 -55°; O16-C17-O20-C21 177°; C17-O20-C21-F22 -155°; hydrogen bond N15-H···O20 2.08 Å", "energy_above_the_lowest_kj_per_mol": 4.35}
{"conformer": "4", "shape": "C5-C6-C7-C8 113°; C7-C8-C9-C10 -2°; C6-C14-N15-H33 178°; O16-C17-O20-C21 177°; C17-O20-C21-F22 -155°; hydrogen bond N15-H···O20 2.06 Å", "energy_above_the_lowest_kj_per_mol": 5.79}
{"conformer": "5", "shape": "C5-C6-C7-C8 -156°; C7-C8-C9-C10 -8°; C6-C14-N15-H33 177°; O16-C17-O20-C21 177°; C17-O20-C21-F22 -34°; hydrogen bond N15-H···O20 2.08 Å", "energy_above_the_lowest_kj_per_mol": 6.71}

C#C[C@]12OC[C@H](/C=C\c3ccno3)[C@]1(N)O[C@]2(C#N)OC(F)(F)F:

{"conformer": "1", "shape": "C5-C6-C7-C8 -177°; C7-C8-C9-C10 172°; C6-C14-N15-H33 173°; O16-C17-O20-C21 -180°; C17-O20-C21-F22 155°", "energy_above_the_lowest_kj_per_mol": 0.00}
{"conformer": "2", "shape": "C5-C6-C7-C8 70°; C7-C8-C9-C10 -179°; C6-C14-N15-H33 -54°; O16-C17-O20-C21 45°; C17-O20-C21-F22 42°", "energy_above_the_lowest_kj_per_mol": 3.64}
{"conformer": "3", "shape": "C5-C6-C7-C8 -176°; C7-C8-C9-C10 172°; C6-C14-N15-H33 23°; O16-C17-O20-C21 44°; C17-O20-C21-F22 40°", "energy_above_the_lowest_kj_per_mol": 8.28}
{"conformer": "4", "shape": "C5-C6-C7-C8 -178°; C7-C8-C9-C10 174°; C6-C14-N15-H33 -95°; O16-C17-O20-C21 -179°; C17-O20-C21-F22 33°", "energy_above_the_lowest_kj_per_mol": 8.82}
{"conformer": "5", "shape": "C5-C6-C7-C8 72°; C7-C8-C9-C10 179°; C6-C14-N15-H33 15°; O16-C17-O20-C21 180°; C17-O20-C21-F22 -88°", "energy_above_the_lowest_kj_per_mol": 10.99}

C#C[C@]12OC[C@@H](/C=C/c3ccno3)[C@]1(N)O[C@]2(C#N)OC(F)(F)F:

{"conformer": "1", "shape": "C5-C6-C7-C8 -130°; C7-C8-C9-C10 -178°; C6-C14-N15-H33 173°; O16-C17-O20-C21 45°; C17-O20-C21-F22 41°", "energy_above_the_lowest_kj_per_mol": 0.00}
{"conformer": "2", "shape": "C5-C6-C7-C8 -131°; C7-C8-C9-C10 -179°; C6-C14-N15-H33 -62°; O16-C17-O20-C21 -179°; C17-O20-C21-F22 -86°", "energy_above_the_lowest_kj_per_mol": 0.68}
{"conformer": "3", "shape": "C5-C6-C7-C8 -121°; C7-C8-C9-C10 180°; C6-C14-N15-H33 16°; O16-C17-O20-C21 -179°; C17-O20-C21-F22 33°", "energy_above_the_lowest_kj_per_mol": 11.14}